Bond strengths of C#CCCCCC(N)=O (calculated, isolated molecules, 298.15 K, from a machine-learned potential, ±0.5 kcal/mol)

bond: radicals formed, bond dissociation enthalpy (kcal/mol)
- C-C: [C]#C + [CH2]CCCC(N)=O, 125.6
- C-C: C#C[CH2] + [CH2]CCC(N)=O, 79.2
- C-C: C#CC[CH2] + [CH2]CC(N)=O, 90.8
- C-C: C#CCC[CH2] + [CH2]C(N)=O, 86.8
- C-C: C#CCCC[CH2] + N[C]=O, 87.7
- C-N: C#CCCCC[C]=O + [NH2], 98.7
- C-H: [C]#CCCCCC(N)=O + [H], 133.1
- C-H: C#C[CH]CCCC(N)=O + [H], 89.3
- C-H: C#CC[CH]CCC(N)=O + [H], 100.4
- C-H: C#CCC[CH]CC(N)=O + [H], 99.5
- C-H: C#CCCC[CH]C(N)=O + [H], 94.3
- N-H: C#CCCCCC([NH])=O + [H], 112.4